Calculated electron affinities of radicals (gas phase, 298.15 K, machine-learned potential, ±3 kJ/mol):

radical: anion, electron affinity (kJ/mol)
C=CC(=O)[CH]F: C=CC(=O)[CH-]F, 191.5
[CH2]C(=O)Oc1cccc(OCC(C)(C)C)c1: [CH2-]C(=O)Oc1cccc(OCC(C)(C)C)c1, 216.2
CS(=O)(=O)N1CC[C](C=O)C1: CS(=O)(=O)N1CC[C-](C=O)C1, 228.6
[CH2]S(=O)(=O)c1nccc2cc(N(C)c3cccc(S)c3)ccc12: [CH2-]S(=O)(=O)c1nccc2cc(N(C)c3cccc(S)c3)ccc12, 236.4
CS(=O)(=O)[C]1CNC(Cl)(CC(=O)Oc2nccnc2F)S1: CS(=O)(=O)[C-]1CNC(Cl)(CC(=O)Oc2nccnc2F)S1, 245.7
CN(c1cccc([S])c1)c1ccc2c(S(C)(=O)=O)nccc2c1: CN(c1cccc([S-])c1)c1ccc2c(S(C)(=O)=O)nccc2c1, 270.3
[CH2]S(=O)(=O)C1CNC(Cl)(CC(=O)Oc2nccnc2F)S1: [CH2-]S(=O)(=O)C1CNC(Cl)(CC(=O)Oc2nccnc2F)S1, 275.5
CC(=O)Nc1ncccc1[S]: CC(=O)Nc1ncccc1[S-], 283.6
CC(=O)[N]c1ncccc1S: CC(=O)[N-]c1ncccc1S, 290.1
CC(C)c1cccc(S(=O)(=O)[N]CN)c1: CC(C)c1cccc(S(=O)(=O)[N-]CN)c1, 307.2
CC(C)c1ccc2c(c1)[N]C(Br)=N2: CC(C)c1ccc2nc(Br)[n-]c2c1, 332.7
[C]#Cc1cc(Cc2ccc(N=Cc3ccncc3)cc2)ns1: [C-]#Cc1cc(Cc2ccc(N=Cc3ccncc3)cc2)ns1, 360.6